Geometry, computed (gas phase, Å, at the energy minimum)

**c1nnc2c(n1)C[C@H]1OCC[C@H]1C2, C9H11N3O**

Rotational constants (GHz): 2.236, 0.545, 0.458

24
c1nnc2c(n1)C[C@H]1OCC[C@H]1C2
C 2.67 -2.58 -1.00
N 1.70 -3.00 -1.79
N 0.59 -2.26 -1.88
C 0.53 -1.14 -1.18
C 1.59 -0.74 -0.34
N 2.68 -1.47 -0.24
C 1.43 0.54 0.41
C 0.06 0.61 1.08
O -0.25 1.96 1.35
C -1.66 2.03 1.46
C -2.17 1.17 0.31
C -1.11 0.06 0.22
C -0.69 -0.28 -1.21
H 3.54 -3.21 -0.95
H 2.24 0.66 1.13
H 1.48 1.37 -0.30
H 0.09 0.05 2.03
H -1.96 3.07 1.41
H -1.98 1.62 2.43
H -3.17 0.78 0.48
H -2.18 1.75 -0.61
H -1.49 -0.86 0.68
H -1.48 -0.78 -1.76
H -0.45 0.65 -1.74

**c1nnc2c(n1)CC[C@H]2N[C@@]12CNC[C@H]1CNCCCS2, C14H22N6S**

Rotational constants (GHz): 0.428, 0.234, 0.187

43
c1nnc2c(n1)CC[C@H]2N[C@@]12CNC[C@H]1CNCCCS2
C 1.88 2.94 -3.24
N 2.18 1.70 -2.87
N 1.53 1.18 -1.82
C 0.65 1.94 -1.22
C 0.34 3.24 -1.66
N 0.96 3.77 -2.69
C -0.76 3.81 -0.83
C -1.37 2.55 -0.18
C -0.20 1.55 -0.04
N -0.56 0.15 -0.09
C -0.73 -0.56 1.16
C -1.94 -0.01 1.92
N -3.12 -0.46 1.19
C -2.74 -1.74 0.56
C -1.25 -1.98 0.88
C -0.56 -2.83 -0.18
N 0.75 -3.35 0.18
C 1.95 -2.63 -0.24
C 2.71 -1.90 0.87
C 2.17 -0.54 1.29
S 0.69 -0.47 2.33
H 2.43 3.32 -4.08
H -1.47 4.39 -1.42
H -0.34 4.48 -0.08
H -1.86 2.78 0.77
H -2.10 2.11 -0.85
H 0.36 1.78 0.88
H 0.11 -0.34 -0.68
H -1.93 1.08 2.03
H -1.94 -0.44 2.93
H -3.29 0.21 0.45
H -2.89 -1.69 -0.52
H -3.35 -2.55 0.95
H -1.18 -2.51 1.83
H -1.22 -3.67 -0.39
H -0.47 -2.28 -1.12
H 0.79 -3.58 1.16
H 1.69 -1.92 -1.03
H 2.64 -3.34 -0.69
H 3.73 -1.73 0.51
H 2.79 -2.55 1.74
H 2.91 -0.03 1.90
H 2.01 0.09 0.40

**c1nnc2c(n1)CC[C@H]2N[C@@]12CNC[C@@H]1CNCCCS2, C14H22N6S**

Rotational constants (GHz): 0.471, 0.218, 0.175

43
c1nnc2c(n1)CC[C@H]2N[C@@]12CNC[C@@H]1CNCCCS2
C -4.04 -2.68 -1.25
N -2.84 -3.20 -1.02
N -1.76 -2.40 -1.13
C -1.98 -1.15 -1.47
C -3.27 -0.64 -1.68
N -4.34 -1.40 -1.57
C -3.22 0.82 -2.00
C -1.73 1.03 -2.35
C -0.94 -0.07 -1.61
N -0.52 0.33 -0.26
C 0.86 0.79 -0.09
C 1.06 2.13 -0.83
N 0.37 3.12 -0.01
C 0.79 2.75 1.34
C 1.00 1.21 1.41
C 2.30 0.90 2.15
N 2.30 -0.35 2.90
C 2.64 -1.57 2.17
C 1.46 -2.09 1.34
C 1.62 -1.96 -0.17
S 2.14 -0.34 -0.77
H -4.86 -3.37 -1.15
H -3.50 1.39 -1.10
H -3.90 1.10 -2.79
H -1.60 0.89 -3.43
H -1.38 2.03 -2.10
H -0.08 -0.42 -2.19
H -0.68 -0.43 0.39
H 2.12 2.37 -0.85
H 0.70 2.10 -1.85
H -0.63 2.92 -0.09
H 0.07 3.11 2.08
H 1.74 3.25 1.54
H 0.19 0.75 1.97
H 2.42 1.69 2.89
H 3.15 0.98 1.45
H 2.95 -0.25 3.66
H 3.51 -1.42 1.51
H 2.91 -2.31 2.92
H 0.56 -1.59 1.68
H 1.30 -3.15 1.55
H 0.70 -2.27 -0.67
H 2.41 -2.62 -0.52

**c1nnc2c(n1)CCCCC2, C8H11N3**

Rotational constants (GHz): 2.195, 0.952, 0.718

22
c1nnc2c(n1)CCCCC2
C -2.21 -1.43 1.98
N -1.62 -0.68 2.89
N -0.50 -0.04 2.54
C -0.03 -0.18 1.31
C -0.70 -1.01 0.37
N -1.81 -1.64 0.72
C -0.19 -1.19 -1.03
C -0.18 0.11 -1.85
C 0.99 1.04 -1.54
C 1.03 1.62 -0.13
C 1.21 0.58 0.98
H -3.12 -1.93 2.29
H 0.82 -1.60 -1.00
H -0.84 -1.92 -1.50
H -1.12 0.64 -1.71
H -0.13 -0.17 -2.90
H 0.97 1.86 -2.26
H 1.93 0.49 -1.72
H 1.86 2.32 -0.07
H 0.12 2.19 0.06
H 2.00 -0.12 0.68
H 1.53 1.06 1.90